## Reaction energies, computed (gas phase, 298.15 K, ±0.03 eV)

reaction: type | reaction enthalpy (eV)
- CCCS(=O)(=O)NCC(C)(C)C + methane (C) ⇌ ethane (CC) + CCS(=O)(=O)NCC(C)(C)C: exchange of groups with methane | 0.117
- CCCS(=O)(=O)NCC(C)(C)C + chlorine (ClCl) ⇌ CCC(Cl)S(=O)(=O)NCC(C)(C)C + hydrogen chloride (Cl): chlorination of a saturated carbon | -1.199
- CCCS(=O)(=O)NCC(C)(C)C + chlorine (ClCl) ⇌ CCCS(=O)(=O)NCC(C)(C)CCl + hydrogen chloride (Cl): chlorination of a saturated carbon | -1.298
- CCCS(=O)(=O)NCC(C)(C)C + methane (C) ⇌ ethane (CC) + CCCS(=O)(=O)NCC(C)C: exchange of groups with methane | 0.229
- CCCS(=O)(=O)NCC(C)=O + water (O) ⇌ CCCS(=O)(=O)NCC(C)(O)O: hydration of the carbonyl group | -0.349
- CCCS(=O)(=O)NCC(C)=O + hydroxylamine (NO) ⇌ CCCS(=O)(=O)NCC(C)=NO + water (O): oxime formation | -0.443
- CCCS(=O)(=O)NCC(C)=O + hydrogen ([H][H]) ⇌ CCCS(=O)(=O)NCC(C)O: hydrogenation of the C=O bond | -0.643
- CCCS(=O)(=O)NCC(C)=O + chlorine (ClCl) ⇌ CCC(Cl)S(=O)(=O)NCC(C)=O + hydrogen chloride (Cl): chlorination of a saturated carbon | -1.180
- CCCS(=O)(=O)NCC(C)=O + hydrogen cyanide (C#N) ⇌ CCCS(=O)(=O)NCC(C)(O)C#N: addition of hydrogen cyanide to the carbonyl group | -0.476
- CCCS(=O)(=O)NCC(C)=O + methane (C) ⇌ CC(=O)CNS(C)(=O)=O + propane (CCC): exchange of groups with methane | 0.170
- CCCS(=O)(=O)NCC(C)=O + methanol (CO) ⇌ CCCS(=O)(=O)NCC(C)(O)OC: addition of methanol to the carbonyl group | -0.514
- CCCS(=O)(=O)NCC(C)=O + chlorine (ClCl) ⇌ CCCS(=O)(=O)NC(Cl)C(C)=O + hydrogen chloride (Cl): chlorination of a saturated carbon | -1.310
- CCCS(=O)(=O)NCC(N)=O + water (O) ⇌ CCCS(=O)(=O)NCC(=O)O + ammonia (N): hydrolysis of the C(=O)-N bond | 0.085
- CCCS(=O)(=O)NCC(N)=O + chlorine (ClCl) ⇌ CCCS(=O)(=O)NC(Cl)C(N)=O + hydrogen chloride (Cl): chlorination of a saturated carbon | -1.142
- CCCS(=O)(=O)NCC(N)=O + chlorine (ClCl) ⇌ CCC(Cl)S(=O)(=O)NCC(N)=O + hydrogen chloride (Cl): chlorination of a saturated carbon | -1.138
- CCCS(=O)(=O)NCC(N)=O + methane (C) ⇌ propane (CCC) + CS(=O)(=O)NCC(N)=O: exchange of groups with methane | 0.169
- CCCS(=O)(=O)NCC1CC1 + hydrogen ([H][H]) ⇌ CCCS(=O)(=O)NCC(C)C: opening of the three-membered ring with hydrogen | -1.633
- CCCS(=O)(=O)NCC1CC1 + methane (C) ⇌ ethane (CC) + CCS(=O)(=O)NCC1CC1: exchange of groups with methane | 0.108
- CCCS(=O)(=O)NCC1CC1 + chlorine (ClCl) ⇌ CCCS(=O)(=O)NCC1(Cl)CC1 + hydrogen chloride (Cl): chlorination of a saturated carbon | -1.335
- CCCS(=O)(=O)NCC1CC1 + hydrogen ([H][H]) ⇌ CCCCNS(=O)(=O)CCC: opening of the three-membered ring with hydrogen | -1.524
- CCCS(=O)(=O)NCC1CC1 + chlorine (ClCl) ⇌ CCCS(=O)(=O)NCC1CC1Cl + hydrogen chloride (Cl): chlorination of a saturated carbon | -1.193